**Bond strengths of CC(Br)CCBr, computed (isolated molecules, 298.15 K, machine-learned potential, ±0.4 kcal/mol)**

bond: radicals formed | bond dissociation enthalpy (kcal/mol)
C-H: [CH2]C(Br)CCBr + [H] | 100.0
C-H: CC(Br)C[CH]Br + [H] | 99.3
C-H: C[C](Br)CCBr + [H] | 98.1
C-H: CC(Br)[CH]CBr + [H] | 95.8
C-C: [CH3] + Br[CH]CCBr | 90.5
C-C: [CH2]C(C)Br + [CH2]Br | 88.4
C-C: C[CH]Br + [CH2]CBr | 87.5
C-Br: C[CH]CCBr + [Br] | 72.0
C-Br: [CH2]CC(C)Br + [Br] | 71.8